Calculated conformers (isolated molecules, atoms numbered as in the SMILES, hydrogens last, from a machine-learned potential, ±0.1 kcal/mol)

O=C(Oc1ccccn1)[C@@H]1CCOC1

{"conformer": "1", "shape": "O1-C2-O3-C4 4°; C2-O3-C4-C5 67°; O1-C2-C10-C11 -1°", "relative_energy_kcal_per_mol": 0.00}
{"conformer": "2", "shape": "O1-C2-O3-C4 -12°; C2-O3-C4-C5 108°; O1-C2-C10-C11 89°", "relative_energy_kcal_per_mol": 0.04}
{"conformer": "3", "shape": "O1-C2-O3-C4 0°; C2-O3-C4-C5 -73°; O1-C2-C10-C11 113°", "relative_energy_kcal_per_mol": 0.61}
{"conformer": "4", "shape": "O1-C2-O3-C4 -3°; C2-O3-C4-C5 81°; O1-C2-C10-C11 10°", "relative_energy_kcal_per_mol": 1.01}
{"conformer": "5", "shape": "O1-C2-O3-C4 -2°; C2-O3-C4-C5 -76°; O1-C2-C10-C11 -176°", "relative_energy_kcal_per_mol": 1.05}

O=C(Oc1ccccn1)[C@@H]1CO[C@@H]2CCCCC[C@@H]21

{"conformer": "1", "shape": "O1-C2-O3-C4 9°; C2-O3-C4-C5 -99°; O1-C2-C10-C11 15°", "relative_energy_kcal_per_mol": 0.00}
{"conformer": "2", "shape": "O1-C2-O3-C4 2°; C2-O3-C4-C5 60°; O1-C2-C10-C11 18°", "relative_energy_kcal_per_mol": 0.79}
{"conformer": "3", "shape": "O1-C2-O3-C4 -8°; C2-O3-C4-C5 97°; O1-C2-C10-C11 -163°", "relative_energy_kcal_per_mol": 1.41}
{"conformer": "4", "shape": "O1-C2-O3-C4 2°; C2-O3-C4-C5 -67°; O1-C2-C10-C11 165°", "relative_energy_kcal_per_mol": 1.92}

O=C(Oc1ccccn1)[C@@H]1CO[C@@H]2CCCCC[C@H]21

{"conformer": "1", "shape": "O1-C2-O3-C4 2°; C2-O3-C4-C5 52°; O1-C2-C10-C11 -2°", "relative_energy_kcal_per_mol": 0.00}
{"conformer": "2", "shape": "O1-C2-O3-C4 6°; C2-O3-C4-C5 -88°; O1-C2-C10-C11 38°", "relative_energy_kcal_per_mol": 0.16}
{"conformer": "3", "shape": "O1-C2-O3-C4 -5°; C2-O3-C4-C5 91°; O1-C2-C10-C11 93°", "relative_energy_kcal_per_mol": 0.38}
{"conformer": "4", "shape": "O1-C2-O3-C4 -1°; C2-O3-C4-C5 59°; O1-C2-C10-C11 91°", "relative_energy_kcal_per_mol": 0.77}
{"conformer": "5", "shape": "O1-C2-O3-C4 -5°; C2-O3-C4-C5 89°; O1-C2-C10-C11 109°", "relative_energy_kcal_per_mol": 0.80}

O=C(Oc1ccccn1)[C@@H]1CO[C@H]2CCCCC[C@H]21

{"conformer": "1", "shape": "O1-C2-O3-C4 12°; C2-O3-C4-C5 -109°; O1-C2-C10-C11 14°", "relative_energy_kcal_per_mol": 0.00}
{"conformer": "2", "shape": "O1-C2-O3-C4 5°; C2-O3-C4-C5 -96°; O1-C2-C10-C11 78°", "relative_energy_kcal_per_mol": 0.72}
{"conformer": "3", "shape": "O1-C2-O3-C4 6°; C2-O3-C4-C5 -103°; O1-C2-C10-C11 94°", "relative_energy_kcal_per_mol": 0.75}
{"conformer": "4", "shape": "O1-C2-O3-C4 -2°; C2-O3-C4-C5 75°; O1-C2-C10-C11 73°", "relative_energy_kcal_per_mol": 1.62}
{"conformer": "5", "shape": "O1-C2-O3-C4 0°; C2-O3-C4-C5 60°; O1-C2-C10-C11 36°", "relative_energy_kcal_per_mol": 1.72}

O=C(Oc1ccccn1)[C@@H]1COC[C@@H]2CCCC[C@@H]2C1

{"conformer": "1", "shape": "O1-C2-O3-C4 -11°; C2-O3-C4-C5 108°; O1-C2-C10-C11 104°; C13 on C14 equatorial; C20 on C19 axial", "relative_energy_kcal_per_mol": 0.00}
{"conformer": "2", "shape": "O1-C2-O3-C4 3°; C2-O3-C4-C5 -66°; O1-C2-C10-C11 28°; C13 on C14 equatorial; C20 on C19 axial", "relative_energy_kcal_per_mol": 0.11}
{"conformer": "3", "shape": "O1-C2-O3-C4 0°; C2-O3-C4-C5 72°; O1-C2-C10-C11 34°; C13 on C14 equatorial; C20 on C19 axial", "relative_energy_kcal_per_mol": 0.37}
{"conformer": "4", "shape": "O1-C2-O3-C4 -6°; C2-O3-C4-C5 82°; O1-C2-C10-C11 -120°; C13 on C14 equatorial; C20 on C19 axial", "relative_energy_kcal_per_mol": 0.74}
{"conformer": "5", "shape": "O1-C2-O3-C4 146°; C2-O3-C4-C5 149°; O1-C2-C10-C11 61°; C13 on C14 equatorial; C20 on C19 axial", "relative_energy_kcal_per_mol": 2.36}

O=C(Oc1ccccn1)c1ccc2nnccc2c1

{"conformer": "1", "shape": "O1-C2-O3-C4 2°; C2-O3-C4-C5 -57°; O1-C2-C10-C11 4°", "relative_energy_kcal_per_mol": 0.00}
{"conformer": "2", "shape": "O1-C2-O3-C4 6°; C2-O3-C4-C5 -99°; O1-C2-C10-C11 4°", "relative_energy_kcal_per_mol": 0.07}
{"conformer": "3", "shape": "O1-C2-O3-C4 -2°; C2-O3-C4-C5 64°; O1-C2-C10-C11 178°", "relative_energy_kcal_per_mol": 0.25}
{"conformer": "4", "shape": "O1-C2-O3-C4 8°; C2-O3-C4-C5 -100°; O1-C2-C10-C11 -176°", "relative_energy_kcal_per_mol": 0.25}